Computed bond lengths and angles (isolated molecules, atoms numbered as in the SMILES, hydrogens last)

N#Cc1ncnc(Cl)c1C(=O)[C@@]12N[C@@H]1CCCC[C@H]2OC(F)(F)F

{"bond": "N1#C2", "length_angstrom": 1.157}
{"bond": "C2-C3", "length_angstrom": 1.443}
{"bond": "C3:N4", "length_angstrom": 1.335}
{"bond": "N4:C5", "length_angstrom": 1.328}
{"bond": "C5:N6", "length_angstrom": 1.336}
{"bond": "N6:C7", "length_angstrom": 1.316}
{"bond": "C7-Cl8", "length_angstrom": 1.719}
{"bond": "C7:C9", "length_angstrom": 1.394}
{"bond": "C9-C10", "length_angstrom": 1.504}
{"bond": "C10=O11", "length_angstrom": 1.212}
{"bond": "C10-C12", "length_angstrom": 1.495}
{"bond": "C12-N13", "length_angstrom": 1.463}
{"bond": "N13-C14", "length_angstrom": 1.456}
{"bond": "C14-C15", "length_angstrom": 1.507}
{"bond": "C15-C16", "length_angstrom": 1.524}
{"bond": "C16-C17", "length_angstrom": 1.523}
{"bond": "C17-C18", "length_angstrom": 1.525}
{"bond": "C18-C19", "length_angstrom": 1.521}
{"bond": "C19-O20", "length_angstrom": 1.457}
{"bond": "O20-C21", "length_angstrom": 1.338}
{"bond": "C21-F22", "length_angstrom": 1.321}
{"bond": "C21-F23", "length_angstrom": 1.343}
{"bond": "C21-F24", "length_angstrom": 1.336}
{"bond": "C9:C3", "length_angstrom": 1.391}
{"bond": "C14-C12", "length_angstrom": 1.503}
{"bond": "C19-C12", "length_angstrom": 1.513}
{"bond": "C5-H25", "length_angstrom": 1.080}
{"bond": "N13-H26", "length_angstrom": 1.017}
{"bond": "C14-H27", "length_angstrom": 1.084}
{"bond": "C15-H28", "length_angstrom": 1.092}
{"bond": "C15-H29", "length_angstrom": 1.092}
{"bond": "C16-H30", "length_angstrom": 1.091}
{"bond": "C16-H31", "length_angstrom": 1.091}
{"bond": "C17-H32", "length_angstrom": 1.092}
{"bond": "C17-H33", "length_angstrom": 1.091}
{"bond": "C18-H34", "length_angstrom": 1.089}
{"bond": "C18-H35", "length_angstrom": 1.090}
{"bond": "C19-H36", "length_angstrom": 1.093}

{"angle": "N1-C2-C3", "value_degrees": 176.7}
{"angle": "C2-C3-N4", "value_degrees": 117.2}
{"angle": "C2-C3-C9", "value_degrees": 119.3}
{"angle": "N4-C3-C9", "value_degrees": 123.4}
{"angle": "C3-N4-C5", "value_degrees": 115.4}
{"angle": "N4-C5-N6", "value_degrees": 126.9}
{"angle": "C5-N6-C7", "value_degrees": 116.0}
{"angle": "N6-C7-Cl8", "value_degrees": 117.4}
{"angle": "N6-C7-C9", "value_degrees": 123.5}
{"angle": "Cl8-C7-C9", "value_degrees": 119.1}
{"angle": "C7-C9-C10", "value_degrees": 123.0}
{"angle": "C7-C9-C3", "value_degrees": 114.7}
{"angle": "C10-C9-C3", "value_degrees": 122.2}
{"angle": "C9-C10-O11", "value_degrees": 118.9}

N#Cc1ncnc(S)c1C(=O)O

{"bond": "N1#C2", "length_angstrom": 1.156}
{"bond": "C2-C3", "length_angstrom": 1.446}
{"bond": "C3:N4", "length_angstrom": 1.335}
{"bond": "N4:C5", "length_angstrom": 1.330}
{"bond": "C5:N6", "length_angstrom": 1.326}
{"bond": "N6:C7", "length_angstrom": 1.338}
{"bond": "C7-S8", "length_angstrom": 1.744}
{"bond": "C7:C9", "length_angstrom": 1.412}
{"bond": "C9-C10", "length_angstrom": 1.482}
{"bond": "C10=O11", "length_angstrom": 1.206}
{"bond": "C10-O12", "length_angstrom": 1.336}
{"bond": "C9:C3", "length_angstrom": 1.399}
{"bond": "C5-H13", "length_angstrom": 1.081}
{"bond": "S8-H14", "length_angstrom": 1.341}
{"bond": "O12-H15", "length_angstrom": 0.966}

{"angle": "N1-C2-C3", "value_degrees": 175.6}
{"angle": "C2-C3-N4", "value_degrees": 113.2}
{"angle": "C2-C3-C9", "value_degrees": 123.5}
{"angle": "N4-C3-C9", "value_degrees": 123.2}
{"angle": "C3-N4-C5", "value_degrees": 115.4}
{"angle": "N4-C5-N6", "value_degrees": 127.4}
{"angle": "C5-N6-C7", "value_degrees": 117.2}
{"angle": "N6-C7-S8", "value_degrees": 116.1}
{"angle": "N6-C7-C9", "value_degrees": 121.1}
{"angle": "S8-C7-C9", "value_degrees": 122.8}
{"angle": "C7-C9-C10", "value_degrees": 119.5}
{"angle": "C7-C9-C3", "value_degrees": 115.7}
{"angle": "C10-C9-C3", "value_degrees": 124.8}
{"angle": "C9-C10-O11", "value_degrees": 123.0}

N#Cc1ncnn1C(=O)O

{"bond": "N1#C2", "length_angstrom": 1.156}
{"bond": "C2-C3", "length_angstrom": 1.425}
{"bond": "C3:N4", "length_angstrom": 1.316}
{"bond": "N4:C5", "length_angstrom": 1.360}
{"bond": "C5:N6", "length_angstrom": 1.317}
{"bond": "N6:N7", "length_angstrom": 1.353}
{"bond": "N7-C8", "length_angstrom": 1.435}
{"bond": "C8=O9", "length_angstrom": 1.187}
{"bond": "C8-O10", "length_angstrom": 1.320}
{"bond": "N7:C3", "length_angstrom": 1.359}
{"bond": "C5-H11", "length_angstrom": 1.075}
{"bond": "O10-H12", "length_angstrom": 0.972}

{"angle": "N1-C2-C3", "value_degrees": 177.2}
{"angle": "C2-C3-N4", "value_degrees": 125.1}
{"angle": "C2-C3-N7", "value_degrees": 124.7}
{"angle": "N4-C3-N7", "value_degrees": 110.2}
{"angle": "C3-N4-C5", "value_degrees": 102.9}
{"angle": "N4-C5-N6", "value_degrees": 114.9}
{"angle": "C5-N6-N7", "value_degrees": 102.9}
{"angle": "N6-N7-C8", "value_degrees": 120.8}
{"angle": "N6-N7-C3", "value_degrees": 109.1}
{"angle": "C8-N7-C3", "value_degrees": 130.1}
{"angle": "N7-C8-O9", "value_degrees": 121.3}
{"angle": "N7-C8-O10", "value_degrees": 111.9}
{"angle": "O9-C8-O10", "value_degrees": 126.8}

N#Cc1nn[nH]c1B(O)OB(O)O

{"bond": "N1#C2", "length_angstrom": 1.157}
{"bond": "C2-C3", "length_angstrom": 1.424}
{"bond": "C3:N4", "length_angstrom": 1.364}
{"bond": "N4:N5", "length_angstrom": 1.300}
{"bond": "N5:N6", "length_angstrom": 1.337}
{"bond": "N6:C7", "length_angstrom": 1.350}
{"bond": "C7-B8", "length_angstrom": 1.555}
{"bond": "B8-O9", "length_angstrom": 1.350}
{"bond": "B8-O10", "length_angstrom": 1.363}
{"bond": "O10-B11", "length_angstrom": 1.372}
{"bond": "B11-O12", "length_angstrom": 1.369}
{"bond": "B11-O13", "length_angstrom": 1.352}
{"bond": "C7:C3", "length_angstrom": 1.383}
{"bond": "N6-H14", "length_angstrom": 1.006}
{"bond": "O9-H15", "length_angstrom": 0.965}
{"bond": "O12-H16", "length_angstrom": 0.958}
{"bond": "O13-H17", "length_angstrom": 0.960}

{"angle": "N1-C2-C3", "value_degrees": 177.8}
{"angle": "C2-C3-N4", "value_degrees": 122.6}
{"angle": "C2-C3-C7", "value_degrees": 127.5}
{"angle": "N4-C3-C7", "value_degrees": 109.9}
{"angle": "C3-N4-N5", "value_degrees": 108.0}
{"angle": "N4-N5-N6", "value_degrees": 107.4}
{"angle": "N5-N6-C7", "value_degrees": 112.8}
{"angle": "N6-C7-B8", "value_degrees": 125.3}
{"angle": "N6-C7-C3", "value_degrees": 101.9}
{"angle": "B8-C7-C3", "value_degrees": 132.9}
{"angle": "C7-B8-O9", "value_degrees": 117.7}
{"angle": "C7-B8-O10", "value_degrees": 116.5}
{"angle": "O9-B8-O10", "value_degrees": 125.8}
{"angle": "B8-O10-B11", "value_degrees": 128.8}

N#Cc1nn[nH]c1[N+](=O)[O-]

{"bond": "N1#C2", "length_angstrom": 1.156}
{"bond": "C2-C3", "length_angstrom": 1.421}
{"bond": "C3:N4", "length_angstrom": 1.365}
{"bond": "N4:N5", "length_angstrom": 1.302}
{"bond": "N5:N6", "length_angstrom": 1.334}
{"bond": "N6:C7", "length_angstrom": 1.340}
{"bond": "C7-N8", "length_angstrom": 1.432}
{"bond": "N8=O9", "length_angstrom": 1.216}
{"bond": "N8-O10", "length_angstrom": 1.226}
{"bond": "C7:C3", "length_angstrom": 1.373}
{"bond": "N6-H11", "length_angstrom": 1.008}

{"angle": "N1-C2-C3", "value_degrees": 179.4}
{"angle": "C2-C3-N4", "value_degrees": 122.7}
{"angle": "C2-C3-C7", "value_degrees": 129.9}
{"angle": "N4-C3-C7", "value_degrees": 107.4}
{"angle": "C3-N4-N5", "value_degrees": 108.9}
{"angle": "N4-N5-N6", "value_degrees": 107.9}
{"angle": "N5-N6-C7", "value_degrees": 110.6}
{"angle": "N6-C7-N8", "value_degrees": 121.6}
{"angle": "N6-C7-C3", "value_degrees": 105.2}
{"angle": "N8-C7-C3", "value_degrees": 133.2}
{"angle": "C7-N8-O9", "value_degrees": 117.0}
{"angle": "C7-N8-O10", "value_degrees": 115.9}
{"angle": "O9-N8-O10", "value_degrees": 127.1}

N#Cc1nnc(C(=O)O)n1C(F)F

{"bond": "N1#C2", "length_angstrom": 1.156}
{"bond": "C2-C3", "length_angstrom": 1.424}
{"bond": "C3:N4", "length_angstrom": 1.313}
{"bond": "N4:N5", "length_angstrom": 1.365}
{"bond": "N5:C6", "length_angstrom": 1.308}
{"bond": "C6-C7", "length_angstrom": 1.487}
{"bond": "C7=O8", "length_angstrom": 1.200}
{"bond": "C7-O9", "length_angstrom": 1.327}
{"bond": "C6:N10", "length_angstrom": 1.361}
{"bond": "N10-C11", "length_angstrom": 1.447}
{"bond": "C11-F12", "length_angstrom": 1.339}
{"bond": "C11-F13", "length_angstrom": 1.338}
{"bond": "N10:C3", "length_angstrom": 1.370}
{"bond": "O9-H14", "length_angstrom": 0.971}
{"bond": "C11-H15", "length_angstrom": 1.084}

{"angle": "N1-C2-C3", "value_degrees": 179.6}
{"angle": "C2-C3-N4", "value_degrees": 124.8}
{"angle": "C2-C3-N10", "value_degrees": 124.1}
{"angle": "N4-C3-N10", "value_degrees": 111.1}
{"angle": "C3-N4-N5", "value_degrees": 106.6}
{"angle": "N4-N5-C6", "value_degrees": 108.1}
{"angle": "N5-C6-C7", "value_degrees": 122.5}
{"angle": "N5-C6-N10", "value_degrees": 110.6}
{"angle": "C7-C6-N10", "value_degrees": 126.8}
{"angle": "C6-C7-O8", "value_degrees": 123.3}
{"angle": "C6-C7-O9", "value_degrees": 113.0}
{"angle": "O8-C7-O9", "value_degrees": 123.7}
{"angle": "C6-N10-C11", "value_degrees": 129.0}
{"angle": "C6-N10-C3", "value_degrees": 103.6}